# Conformers of CC(C)c1cccc(C(C)C)c1 (calculated, gas phase, atoms numbered as in the SMILES, hydrogens last, ±0.1 kcal/mol)

| conformer | shape | ΔE (kcal/mol) |
| --- | --- | --- |
| 1 | C1-C2-C4-C5 118°; C7-C8-C9-C10 118° | 0.00 |
| 2 | C1-C2-C4-C5 118°; C7-C8-C9-C10 -62° | 0.04 |
| 3 | C1-C2-C4-C5 62°; C7-C8-C9-C10 -62° | 0.09 |